## Computed isomers (gas phase, 298.15 K)

### C12H13F3N2O3 (±0.3 kcal/mol)

{"isomer": "Nc1cc2c(cn1)[C@@H](CCO)C[C@@H]2C(=O)OC(F)(F)F", "relative_enthalpy_kcal_per_mol": 0.5}
{"isomer": "Nc1cc2c(cn1)[C@@H](CCO)C[C@H]2C(=O)OC(F)(F)F", "relative_enthalpy_kcal_per_mol": 0.0}

### C12H20BNO3 (±0.3 kcal/mol)

{"isomer": "C#C[C@@H]1N[C@@H]2[C@H]1CCC[C@H](B(O)OC)[C@H]2CO", "relative_enthalpy_kcal_per_mol": 5.7}
{"isomer": "C#C[C@@H]1N[C@@H]2[C@@H](CO)[C@@H](B(O)OC)CCC[C@@H]21", "relative_enthalpy_kcal_per_mol": 6.5}
{"isomer": "C#C[C@@H]1N[C@@H]2[C@H]1CCC[C@@H](B(O)OC)[C@H]2CO", "relative_enthalpy_kcal_per_mol": 0.0}

### C5H7N3O2S (±0.5 kcal/mol)

{"isomer": "Cc1ncnnc1S(C)(=O)=O", "relative_enthalpy_kcal_per_mol": 38.6}
{"isomer": "Nc1ccncc1S(N)(=O)=O", "relative_enthalpy_kcal_per_mol": 0.0}
{"isomer": "CSc1cc([N+](=O)[O-])c(N)[nH]1", "relative_enthalpy_kcal_per_mol": 62.0}
{"isomer": "Nc1cccnc1S(N)(=O)=O", "relative_enthalpy_kcal_per_mol": 2.7}
{"isomer": "CS(=O)(=O)c1cnnc(N)c1", "relative_enthalpy_kcal_per_mol": 30.7}
{"isomer": "NS(=O)(=O)Cc1cnccn1", "relative_enthalpy_kcal_per_mol": 9.7}
{"isomer": "CC(=O)Nc1snnc1CO", "relative_enthalpy_kcal_per_mol": 12.9}
{"isomer": "CS(=O)(=O)[C@@H]1Cc2nn[nH]c21", "relative_enthalpy_kcal_per_mol": 76.6}

### C6H9Cl (±0.17 kcal/mol)

{"isomer": "Cl[C@@H]1[C@H]2CCC[C@@H]12", "relative_enthalpy_kcal_per_mol": 0.0}
{"isomer": "Cl[C@H]1[C@H]2CCC[C@@H]12", "relative_enthalpy_kcal_per_mol": 1.0}

### C10H10O (±0.2 kcal/mol)

{"isomer": "CC#C[C@@H]1C[C@H]1c1ccco1", "relative_enthalpy_kcal_per_mol": 0.0}
{"isomer": "CC#C[C@@H]1C[C@@H]1c1ccco1", "relative_enthalpy_kcal_per_mol": 0.4}

### C12H12O3 (±0.2 kcal/mol)

{"isomer": "O=C(O)C/C=C\\C=C\\Oc1ccccc1", "relative_enthalpy_kcal_per_mol": 1.3}
{"isomer": "O=C(O)C/C=C\\C=C/Oc1ccccc1", "relative_enthalpy_kcal_per_mol": 1.2}
{"isomer": "O=C(O)C/C=C/C=C/Oc1ccccc1", "relative_enthalpy_kcal_per_mol": 0.5}
{"isomer": "O=C(O)C/C=C/C=C\\Oc1ccccc1", "relative_enthalpy_kcal_per_mol": 0.0}